Bond strengths of O=C(O)C1=NCCO1, computed (gas phase, 298.15 K, machine-learned potential, ±0.5 kcal/mol)

| bond | radicals formed | bond dissociation enthalpy (kcal/mol) |
| --- | --- | --- |
| O-H | [O]C(=O)C1=NCCO1 + [H] | 112.3 |
| C-O | O=[C]C1=NCCO1 + [OH] | 111.4 |
| C-C | O=[C]O + [C]1=NCCO1 | 103.5 |
| C-H | O=C(O)C1=NC[CH]O1 + [H] | 96.0 |
| C-H | O=C(O)C1=N[CH]CO1 + [H] | 84.6 |